Computed conformers (isolated molecules, atoms numbered as in the SMILES, hydrogens last, ±0.4 kJ/mol):

Cc1cc(NO)c(NNC(=O)O/C=N/O)nc1C#N:

conformer	shape	ΔE (kJ/mol)
1	C3-C4-N5-O6 -6°; C4-N5-O6-H25 124°; C4-C7-N8-N9 -121°; C7-N8-N9-C10 62°; N8-N9-C10-O11 13°; hydrogen bond N5-H···O11 2.23 Å	0.0
2	C3-C4-N5-O6 15°; C4-N5-O6-H25 -124°; C4-C7-N8-N9 -180°; C7-N8-N9-C10 -106°; N8-N9-C10-O11 162°	5.3
3	C3-C4-N5-O6 19°; C4-N5-O6-H25 -125°; C4-C7-N8-N9 -55°; C7-N8-N9-C10 -43°; N8-N9-C10-O11 -12°	8.8

Cc1cc(NOC(F)F)c2cccnc2c1:

conformer	shape	ΔE (kJ/mol)
1	C3-C4-N5-O6 -13°; C4-N5-O6-C7 133°; N5-O6-C7-F8 -168°	0.0
2	C3-C4-N5-O6 14°; C4-N5-O6-C7 -124°; N5-O6-C7-F8 59°	0.8
3	C3-C4-N5-O6 12°; C4-N5-O6-C7 -115°; N5-O6-C7-F8 -167°	2.5
4	C3-C4-N5-O6 -116°; C4-N5-O6-C7 112°; N5-O6-C7-F8 -75°	7.5

Cc1cc(NO[C@H](N)[Si](C)(C)C)co1:

conformer	shape	ΔE (kJ/mol)
1	C3-C4-N5-O6 169°; C4-N5-O6-C7 125°; N5-O6-C7-N8 -62°; O6-C7-N8-H21 -58°; O6-C7-Si9-C10 72°	0.0
2	C3-C4-N5-O6 -173°; C4-N5-O6-C7 -111°; N5-O6-C7-N8 -67°; O6-C7-N8-H21 -59°; O6-C7-Si9-C10 71°	0.1
3	C3-C4-N5-O6 -64°; C4-N5-O6-C7 135°; N5-O6-C7-N8 -64°; O6-C7-N8-H21 -60°; O6-C7-Si9-C10 72°	3.9
4	C3-C4-N5-O6 61°; C4-N5-O6-C7 -125°; N5-O6-C7-N8 -69°; O6-C7-N8-H21 -57°; O6-C7-Si9-C10 68°	4.0

Cc1cc(NS(=O)(=O)[C@]23CCC[C@@H]2NCOC3)nc(C#CNN)n1:

conformer	shape	ΔE (kJ/mol)
1	C3-C4-N5-S6 43°; C4-N5-S6-O7 -42°; N5-S6-C9-C10 150°; C21-N22-N23-H43 -34°; S6 on C9 axial; C10 on C9 equatorial; C12 on C13 equatorial	0.0
2	C3-C4-N5-S6 38°; C4-N5-S6-O7 -32°; N5-S6-C9-C10 168°; C21-N22-N23-H43 -82°; S6 on C9 axial; C10 on C9 equatorial; C12 on C13 equatorial; hydrogen bond N5-H···N14 2.25 Å	4.5
3	C3-C4-N5-S6 28°; C4-N5-S6-O7 71°; N5-S6-C9-C10 166°; C21-N22-N23-H43 -82°; S6 on C9 axial; C10 on C9 equatorial; C12 on C13 equatorial; hydrogen bond N5-H···O16 2.00 Å	5.2
4	C3-C4-N5-S6 24°; C4-N5-S6-O7 -24°; N5-S6-C9-C10 29°; C21-N22-N23-H43 -34°; S6 on C9 axial; C10 on C9 equatorial; C12 on C13 equatorial; hydrogen bond N14-H···O7 2.18 Å	7.9
5	C3-C4-N5-S6 -23°; C4-N5-S6-O7 -59°; N5-S6-C9-C10 160°; C21-N22-N23-H43 -91°; S6 on C9 axial; C10 on C9 equatorial; C12 on C13 equatorial; hydrogen bond N5-H···N14 1.92 Å	31.2

Cc1cc(N[Si](C)(C)C)c2nnsc2c1Cl:

conformer	shape	ΔE (kJ/mol)
1	C3-C4-N5-Si6 0°; C4-N5-Si6-C7 180°	0.0
2	C3-C4-N5-Si6 -178°; C4-N5-Si6-C7 178°	6.2
3	C3-C4-N5-Si6 -170°; C4-N5-Si6-C7 171°	6.3

Cc1cc(O)c(C(F)F)c(C(=O)Nc2nccc(Br)c2O)c1:

conformer	shape	ΔE (kJ/mol)
1	C3-C4-O5-H27 -170°; C4-C6-C7-F8 66°; C6-C10-C11-O12 -42°; C10-C11-N13-C14 -174°; C11-N13-C14-N15 149°; hydrogen bond O21-H···O12 1.64 Å	0.0
2	C3-C4-O5-H27 -170°; C4-C6-C7-F8 -33°; C6-C10-C11-O12 -135°; C10-C11-N13-C14 171°; C11-N13-C14-N15 -147°; hydrogen bond O21-H···O12 1.64 Å	4.6
3	C3-C4-O5-H27 -1°; C4-C6-C7-F8 -144°; C6-C10-C11-O12 62°; C10-C11-N13-C14 -179°; C11-N13-C14-N15 -179°; hydrogen bond O21-H···O12 1.59 Å	18.6
4	C3-C4-O5-H27 -154°; C4-C6-C7-F8 -61°; C6-C10-C11-O12 -76°; C10-C11-N13-C14 169°; C11-N13-C14-N15 -151°; hydrogen bond O21-H···O12 1.62 Å	19.9
5	C3-C4-O5-H27 -1°; C4-C6-C7-F8 13°; C6-C10-C11-O12 -50°; C10-C11-N13-C14 167°; C11-N13-C14-N15 -151°; hydrogen bond O21-H···O12 1.62 Å	23.7